# Heats of reaction (computed, isolated molecules, 298.15 K, ±4 kJ/mol)

reaction: reaction enthalpy (kJ/mol)
COc1ccc(COP(=O)(O)OP(=O)(O)O)cc1 + ClCl = COc1ccc(COP(=O)(O)OP(=O)(O)O)cc1Cl + Cl: -99
COc1ccc(COP(=O)(O)OP(=O)(O)O)cc1 + O = COc1ccc(CO)cc1 + O=P(O)(O)OP(=O)(O)O: 18
COc1ccc(COP(=O)(O)OP(=O)(O)O)cc1 + O[N+](=O)[O-] = COc1ccc(COP(=O)(O)OP(=O)(O)O)c([N+](=O)[O-])c1 + O: -110
COc1ccc(COP(=O)(O)OP(=O)(O)O)cc1 + ClCl = COc1ccc(C(Cl)OP(=O)(O)OP(=O)(O)O)cc1 + Cl: -107
COc1ccc(COP(=O)(O)OP(=O)(O)O)cc1 + O[N+](=O)[O-] = COc1ccc(COP(=O)(O)OP(=O)(O)O)cc1[N+](=O)[O-] + O: -93
COc1ccc(COP(=O)(O)OP(=O)(O)O)cc1 + ClCl = COc1ccc(COP(=O)(O)OP(=O)(O)O)c(Cl)c1 + Cl: -115
COc1ccc(COP(=O)(O)OP(=O)(O)O)cc1 + C = COP(=O)(O)OP(=O)(O)O + COc1ccc(C)cc1: 26
COc1ccc(COP(=O)(O)OP(=O)(O)O)cc1 + ClCl = O=P(O)(O)OP(=O)(O)OCc1ccc(OCCl)cc1 + Cl: -121